**Enthalpies of homolysis, computed (gas phase, 298.15 K, ±0.6 kcal/mol)**

CN(C)c1cccc(C(=O)OCC(=O)O)c1

bond: radicals formed | enthalpy of homolysis (kcal/mol)
C-N: [CH3] + C[N]c1cccc(C(=O)OCC(=O)O)c1 | 70.8
C-O: CN(C)c1cccc(C([O])=O)c1 + [CH2]C(=O)O | 82.1
C-C: [CH2]OC(=O)c1cccc(N(C)C)c1 + O=[C]O | 89.2
C-H: [CH2]N(C)c1cccc(C(=O)OCC(=O)O)c1 + [H] | 90.5
C-H: CN(C)c1cccc(C(=O)O[CH]C(=O)O)c1 + [H] | 91.7
C-N: C[N]C + O=C(O)COC(=O)c1c[c]ccc1 | 95.4
C-O: CN(C)c1cccc([C]=O)c1 + [O]CC(=O)O | 100.9
C-O: CN(C)c1cccc(C(=O)OC[C]=O)c1 + [OH] | 108.9
C-C: CN(C)c1c[c]ccc1 + O=[C]OCC(=O)O | 109.5
O-H: CN(C)c1cccc(C(=O)OCC([O])=O)c1 + [H] | 110.8
C-H: CN(C)c1[c]ccc(C(=O)OCC(=O)O)c1 + [H] | 111.3
C-H: CN(C)c1[c]c(C(=O)OCC(=O)O)ccc1 + [H] | 112.5
C-H: CN(C)c1c[c]cc(C(=O)OCC(=O)O)c1 + [H] | 112.5
C-H: CN(C)c1cc[c]c(C(=O)OCC(=O)O)c1 + [H] | 114.8

CN(C)c1cccc(C(=O)OCC(F)(F)F)c1

C-N: [CH3] + C[N]c1cccc(C(=O)OCC(F)(F)F)c1 | 71.1
C-O: CN(C)c1cccc(C([O])=O)c1 + [CH2]C(F)(F)F | 87.6
C-H: [CH2]N(C)c1cccc(C(=O)OCC(F)(F)F)c1 + [H] | 90.4
C-N: C[N]C + O=C(OCC(F)(F)F)c1c[c]ccc1 | 95.7
C-C: [CH2]OC(=O)c1cccc(N(C)C)c1 + F[C](F)F | 96.4
C-H: CN(C)c1cccc(C(=O)O[CH]C(F)(F)F)c1 + [H] | 99.3
C-O: CN(C)c1cccc([C]=O)c1 + [O]CC(F)(F)F | 100.3
C-C: CN(C)c1c[c]ccc1 + O=[C]OCC(F)(F)F | 109.9
C-H: CN(C)c1[c]ccc(C(=O)OCC(F)(F)F)c1 + [H] | 111.4
C-H: CN(C)c1[c]c(C(=O)OCC(F)(F)F)ccc1 + [H] | 112.5
C-H: CN(C)c1c[c]cc(C(=O)OCC(F)(F)F)c1 + [H] | 112.7
C-H: CN(C)c1cc[c]c(C(=O)OCC(F)(F)F)c1 + [H] | 115.1
C-F: CN(C)c1cccc(C(=O)OC[C](F)F)c1 + [F] | 127.0

CN(C)c1cccc(C(=O)OCC2CC2)c1

C-N: [CH3] + C[N]c1cccc(C(=O)OCC2CC2)c1 | 70.5
C-O: CN(C)c1cccc(C([O])=O)c1 + [CH2]C1CC1 | 86.4
C-H: [CH2]N(C)c1cccc(C(=O)OCC2CC2)c1 + [H] | 90.1
C-N: C[N]C + O=C(OCC1CC1)c1c[c]ccc1 | 95.1
C-H: CN(C)c1cccc(C(=O)O[CH]C2CC2)c1 + [H] | 96.5
C-C: [CH2]OC(=O)c1cccc(N(C)C)c1 + [CH]1CC1 | 98.4
C-O: CN(C)c1cccc([C]=O)c1 + [O]CC1CC1 | 99.8
C-H: CN(C)c1cccc(C(=O)OC[C]2CC2)c1 + [H] | 107.3
C-C: CN(C)c1c[c]ccc1 + O=[C]OCC1CC1 | 107.3
C-H: CN(C)c1cccc(C(=O)OCC2[CH]C2)c1 + [H] | 108.9
C-H: CN(C)c1[c]ccc(C(=O)OCC2CC2)c1 + [H] | 111.3
C-H: CN(C)c1c[c]cc(C(=O)OCC2CC2)c1 + [H] | 112.4
C-H: CN(C)c1[c]c(C(=O)OCC2CC2)ccc1 + [H] | 112.4
C-H: CN(C)c1cc[c]c(C(=O)OCC2CC2)c1 + [H] | 114.7

CN(C)c1cccc(C(=O)OCC=O)c1

C-N: [CH3] + C[N]c1cccc(C(=O)OCC=O)c1 | 71.2
C-O: CN(C)c1cccc(C([O])=O)c1 + [CH2]C=O | 79.6
C-C: [CH2]OC(=O)c1cccc(N(C)C)c1 + [CH]=O | 80.7
C-H: CN(C)c1cccc(C(=O)O[CH]C=O)c1 + [H] | 87.7
C-H: CN(C)c1cccc(C(=O)OC[C]=O)c1 + [H] | 89.6
C-H: [CH2]N(C)c1cccc(C(=O)OCC=O)c1 + [H] | 90.5
C-N: C[N]C + O=CCOC(=O)c1c[c]ccc1 | 95.7
C-O: CN(C)c1cccc([C]=O)c1 + [O]CC=O | 100.2
C-C: CN(C)c1c[c]ccc1 + O=[C]OCC=O | 109.8
C-H: CN(C)c1[c]ccc(C(=O)OCC=O)c1 + [H] | 111.4
C-H: CN(C)c1c[c]cc(C(=O)OCC=O)c1 + [H] | 112.6
C-H: CN(C)c1[c]c(C(=O)OCC=O)ccc1 + [H] | 113.4
C-H: CN(C)c1cc[c]c(C(=O)OCC=O)c1 + [H] | 114.8

CN(C)c1cccc(C(=O)OCCl)c1

C-N: [CH3] + C[N]c1cccc(C(=O)OCCl)c1 | 71.1
C-Cl: [CH2]OC(=O)c1cccc(N(C)C)c1 + [Cl] | 82.2
C-O: CN(C)c1cccc(C([O])=O)c1 + [CH2]Cl | 85.8
C-H: [CH2]N(C)c1cccc(C(=O)OCCl)c1 + [H] | 90.8
C-N: C[N]C + O=C(OCCl)c1c[c]ccc1 | 95.6
C-O: CN(C)c1cccc([C]=O)c1 + [O]CCl | 96.7
C-H: CN(C)c1cccc(C(=O)O[CH]Cl)c1 + [H] | 98.1
C-C: CN(C)c1c[c]ccc1 + O=[C]OCCl | 108.9
C-H: CN(C)c1[c]ccc(C(=O)OCCl)c1 + [H] | 111.4
C-H: CN(C)c1[c]c(C(=O)OCCl)ccc1 + [H] | 112.5
C-H: CN(C)c1c[c]cc(C(=O)OCCl)c1 + [H] | 112.6
C-H: CN(C)c1cc[c]c(C(=O)OCCl)c1 + [H] | 114.8

CN(C)c1cccc(C(=O)OCN)c1

C-N: [CH3] + C[N]c1cccc(C(=O)OCN)c1 | 70.7
C-O: CN(C)c1cccc(C([O])=O)c1 + [CH2]N | 88.1
C-H: [CH2]N(C)c1cccc(C(=O)OCN)c1 + [H] | 90.1
C-N: [CH2]OC(=O)c1cccc(N(C)C)c1 + [NH2] | 91.7
C-N: C[N]C + NCOC(=O)c1c[c]ccc1 | 95.2
C-H: CN(C)c1cccc(C(=O)O[CH]N)c1 + [H] | 98.2
C-O: CN(C)c1cccc([C]=O)c1 + NC[O] | 100.8
N-H: CN(C)c1cccc(C(=O)OC[NH])c1 + [H] | 105.2
C-C: CN(C)c1c[c]ccc1 + NCO[C]=O | 107.9
C-H: CN(C)c1[c]ccc(C(=O)OCN)c1 + [H] | 111.3
C-H: CN(C)c1c[c]cc(C(=O)OCN)c1 + [H] | 112.4
C-H: CN(C)c1[c]c(C(=O)OCN)ccc1 + [H] | 113.3
C-H: CN(C)c1cc[c]c(C(=O)OCN)c1 + [H] | 114.7

COC(=O)COC(=O)c1cccc(Br)c1

C-Br: COC(=O)COC(=O)c1c[c]ccc1 + [Br] | 81.9
C-O: [CH2]C(=O)OC + [O]C(=O)c1cccc(Br)c1 | 83.7
C-O: [CH3] + [O]C(=O)COC(=O)c1cccc(Br)c1 | 89.9
C-C: CO[C]=O + [CH2]OC(=O)c1cccc(Br)c1 | 90.7
C-H: COC(=O)[CH]OC(=O)c1cccc(Br)c1 + [H] | 92.9
C-H: [CH2]OC(=O)COC(=O)c1cccc(Br)c1 + [H] | 100.0
C-O: C[O] + O=[C]COC(=O)c1cccc(Br)c1 | 100.6
C-O: COC(=O)C[O] + O=[C]c1cccc(Br)c1 | 102.3
C-C: COC(=O)CO[C]=O + Brc1c[c]ccc1 | 108.6
C-H: COC(=O)COC(=O)c1c[c]cc(Br)c1 + [H] | 113.2
C-H: COC(=O)COC(=O)c1cc[c]c(Br)c1 + [H] | 114.2
C-H: COC(=O)COC(=O)c1[c]c(Br)ccc1 + [H] | 115.1
C-H: COC(=O)COC(=O)c1[c]ccc(Br)c1 + [H] | 115.1

COC(=O)COC(=O)c1cccc(C#N)c1

C-O: [CH2]C(=O)OC + N#Cc1cccc(C([O])=O)c1 | 84.5
C-O: [CH3] + N#Cc1cccc(C(=O)OCC([O])=O)c1 | 90.3
C-C: CO[C]=O + [CH2]OC(=O)c1cccc(C#N)c1 | 90.9
C-H: COC(=O)[CH]OC(=O)c1cccc(C#N)c1 + [H] | 93.1
C-H: [CH2]OC(=O)COC(=O)c1cccc(C#N)c1 + [H] | 100.3
C-O: C[O] + N#Cc1cccc(C(=O)OC[C]=O)c1 | 100.8
C-O: COC(=O)C[O] + N#Cc1cccc([C]=O)c1 | 103.0
C-C: COC(=O)CO[C]=O + N#Cc1c[c]ccc1 | 108.9
C-H: COC(=O)COC(=O)c1c[c]cc(C#N)c1 + [H] | 113.8
C-H: COC(=O)COC(=O)c1[c]ccc(C#N)c1 + [H] | 114.5
C-H: COC(=O)COC(=O)c1cc[c]c(C#N)c1 + [H] | 114.7
C-H: COC(=O)COC(=O)c1[c]c(C#N)ccc1 + [H] | 115.7
C-C: COC(=O)COC(=O)c1c[c]ccc1 + [C]#N | 133.2